Computed bond lengths and angles (isolated molecules, atoms numbered as in the SMILES, hydrogens last)

CN(C)[C@H]1CC[C@H](CO)CC1

bond,length (Å)
C1-N2,1.455
N2-C3,1.455
N2-C4,1.467
C4-C5,1.528
C5-C6,1.525
C6-C7,1.522
C7-C8,1.513
C8-O9,1.422
C7-C10,1.522
C10-C11,1.525
C11-C4,1.528

angle,value (degrees)
C1-N2-C3,108.4
C1-N2-C4,111.9
C3-N2-C4,111.7
N2-C4-C5,110.9
N2-C4-C11,111.2
C5-C4-C11,109.4
C4-C5-C6,112.4
C5-C6-C7,111.9
C6-C7-C8,110.6
C6-C7-C10,109.3
C8-C7-C10,111.9
C7-C8-O9,108.7
C7-C10-C11,111.9
C10-C11-C4,112.4

CC(=O)[C@@]1(CN)NC[C@H](OC(F)(F)F)c2cnccc21

bond,length (Å)
C1-C2,1.507
C2=O3,1.210
C2-C4,1.547
C4-C5,1.538
C5-N6,1.456
C4-N7,1.460
N7-C8,1.453
C8-C9,1.517
C9-O10,1.459
O10-C11,1.335
C11-F12,1.320
C11-F13,1.340
C11-F14,1.342
C9-C15,1.499
C15:C16,1.396
C16:N17,1.329
N17:C18,1.339
C18:C19,1.385
C19:C20,1.395
C20-C4,1.520
C20:C15,1.391

angle,value (degrees)
C1-C2-O3,121.8
C1-C2-C4,116.9
O3-C2-C4,121.3
C2-C4-C5,109.1
C2-C4-N7,107.2
C2-C4-C20,109.9
C5-C4-N7,106.8
C5-C4-C20,109.9
N7-C4-C20,113.7
C4-C5-N6,109.4
C4-N7-C8,113.1
N7-C8-C9,111.7
C8-C9-O10,108.5
C8-C9-C15,110.7

O[C@@H](COc1ccccc1)c1ccncc1

bond,length (Å)
O1-C2,1.411
C2-C3,1.518
C3-O4,1.418
O4-C5,1.366
C5:C6,1.390
C6:C7,1.395
C7:C8,1.386
C8:C9,1.394
C9:C10,1.385
C2-C11,1.503
C11:C12,1.389
C12:C13,1.391
C13:N14,1.335
N14:C15,1.336
C15:C16,1.388
C10:C5,1.395
C16:C11,1.392

angle,value (degrees)
O1-C2-C3,110.0
O1-C2-C11,109.5
C3-C2-C11,109.7
C2-C3-O4,105.9
C3-O4-C5,117.6
O4-C5-C6,124.0
O4-C5-C10,115.7
C6-C5-C10,120.3
C5-C6-C7,119.2
C6-C7-C8,120.9
C7-C8-C9,119.3
C8-C9-C10,120.5
C9-C10-C5,119.8
C2-C11-C12,121.8

O=C(Nc1ccncn1)N[C@@H]1N[C@@H]2CCC[C@H]2CS1

bond,length (Å)
O1=C2,1.214
C2-N3,1.408
N3-C4,1.371
C4:C5,1.404
C5:C6,1.374
C6:N7,1.345
N7:C8,1.322
C8:N9,1.338
C2-N10,1.350
N10-C11,1.430
C11-N12,1.443
N12-C13,1.452
C13-C14,1.522
C14-C15,1.547
C15-C16,1.549
C16-C17,1.525
C17-C18,1.512
C18-S19,1.818
N9:C4,1.333
S19-C11,1.846
C17-C13,1.529

angle,value (degrees)
O1-C2-N3,118.3
O1-C2-N10,125.9
N3-C2-N10,115.8
C2-N3-C4,132.1
N3-C4-C5,119.2
N3-C4-N9,120.0
C5-C4-N9,120.8
C4-C5-C6,116.9
C5-C6-N7,123.1
C6-N7-C8,114.9
N7-C8-N9,127.6
C8-N9-C4,116.6
C2-N10-C11,120.9
N10-C11-N12,111.3

CCO[C@@]1(OC)C[C@@]1(C)N

bond,length (Å)
C1-C2,1.508
C2-O3,1.433
O3-C4,1.386
C4-O5,1.383
O5-C6,1.420
C4-C7,1.496
C7-C8,1.538
C8-C9,1.501
C8-N10,1.441
C8-C4,1.490

angle,value (degrees)
C1-C2-O3,107.5
C2-O3-C4,112.3
O3-C4-O5,114.9
O3-C4-C7,115.3
O3-C4-C8,118.3
O5-C4-C7,119.3
O5-C4-C8,117.1
C7-C4-C8,62.0
C4-O5-C6,112.1
C4-C7-C8,58.8
C7-C8-C9,118.5
C7-C8-N10,119.7
C7-C8-C4,59.2
C9-C8-N10,113.1